Calculated isomers (isolated molecules, 298.15 K):

**C8H11ClN2O (±0.9 kJ/mol)**

| isomer | enthalpy above the lowest of these (kJ/mol) |
| --- | --- |
| C#C[C@H]1CN[C@H](Cl)[C@@H]1C(=O)CN | 0.0 |
| C#C[C@H]1CN[C@@H](Cl)[C@@H]1C(=O)CN | 0.2 |
| C#C[C@H]1CN[C@H](Cl)[C@H]1C(=O)CN | 9.2 |
| C#C[C@H]1CN[C@@H](Cl)[C@H]1C(=O)CN | 19.0 |

**C6H5F3O3 (±2 kJ/mol)**

| isomer | enthalpy above the lowest of these (kJ/mol) |
| --- | --- |
| O=C[C@H]1COC(=O)[C@@H]1C(F)(F)F | 0.0 |
| O=C(O)/C=C/C=C/OC(F)(F)F | 27.6 |
| O=C[C@H](/C=C/C(F)(F)F)C(=O)O | 27.8 |
| O=C(O)CC=C=COC(F)(F)F | 116.4 |
| COc1ccc(OC(F)(F)F)o1 | 127.7 |
| C#CCC(=O)OCOC(F)(F)F | 147.8 |
| COC(=O)CC#COC(F)(F)F | 209.1 |
| O=C=C(C[C@H]1CO1)OC(F)(F)F | 246.9 |

**C5H10N2O2 (±0.8 kJ/mol)**

| isomer | enthalpy above the lowest of these (kJ/mol) |
| --- | --- |
| N[C@H]1CC[C@H]([N+](=O)[O-])C1 | 0.0 |
| N[C@H]1CC[C@@H]([N+](=O)[O-])C1 | 2.5 |

**C9H12N10O3S2 (±1.4 kJ/mol)**

| isomer | enthalpy above the lowest of these (kJ/mol) |
| --- | --- |
| O=S(=O)(c1nnns1)[C@H]1OCN[C@@H]2N[C@H](/C=N/c3nnn[nH]3)C[C@@H]21 | 0.0 |
| O=S(=O)(c1nnns1)[C@H]1OCN[C@H]2N[C@H](/C=N\c3nnn[nH]3)C[C@H]21 | 20.5 |
| O=S(=O)(c1nnns1)[C@H]1OCN[C@H]2N[C@@H](/C=N\c3nnn[nH]3)C[C@@H]21 | 20.8 |
| O=S(=O)(c1nnns1)[C@H]1OCN[C@H]2N[C@H](/C=N\c3nnn[nH]3)C[C@@H]21 | 30.8 |

**C11H12O2 (±1 kJ/mol)**

| isomer | enthalpy above the lowest of these (kJ/mol) |
| --- | --- |
| C=C(/C=C/Oc1ccccc1)OC | 0.0 |
| C=C(/C=C\Oc1ccccc1)OC | 9.0 |

**C19H27N2O2P (±4 kJ/mol)**

| isomer | enthalpy above the lowest of these (kJ/mol) |
| --- | --- |
| COC(=O)c1ccccc1/N=C/[C@]12CCC[C@@H](C)[C@@]1(CP(C)C)N2 | 0.0 |
| C#C[C@H]1NCO[C@H]2[C@H]1[C@@H]([P@@](C)C[C@H](O)c1ccccc1)[C@H]2N(C)C | 309.7 |